Calculated conformers (isolated molecules, atoms numbered as in the SMILES, hydrogens last, machine-learned potential, ±0.4 kJ/mol):

CC(C)C[C@@H](O)CBr

conformer	shape	relative energy (kJ/mol)
1	C1-C2-C4-C5 180°; C2-C4-C5-O6 179°; C4-C5-O6-H19 66°; C4-C5-C7-Br8 -61°	0.0
2	C1-C2-C4-C5 62°; C2-C4-C5-O6 57°; C4-C5-O6-H19 68°; C4-C5-C7-Br8 -65°	0.2
3	C1-C2-C4-C5 63°; C2-C4-C5-O6 -74°; C4-C5-O6-H19 -179°; C4-C5-C7-Br8 174°	5.2
4	C1-C2-C4-C5 174°; C2-C4-C5-O6 75°; C4-C5-O6-H19 68°; C4-C5-C7-Br8 -64°	5.2
5	C1-C2-C4-C5 144°; C2-C4-C5-O6 -64°; C4-C5-O6-H19 178°; C4-C5-C7-Br8 177°	7.0

CC(C)C[C@@H](O)CN

conformer	shape	relative energy (kJ/mol)
1	C1-C2-C4-C5 61°; C2-C4-C5-O6 55°; C4-C5-O6-H19 161°; C4-C5-C7-N8 -174°; C5-C7-N8-H22 163°; hydrogen bond O6-H···N8 2.17 Å	0.0
2	C1-C2-C4-C5 62°; C2-C4-C5-O6 57°; C4-C5-O6-H19 85°; C4-C5-C7-N8 -70°; C5-C7-N8-H22 83°; hydrogen bond O6-H···N8 2.18 Å	4.3
3	C1-C2-C4-C5 -66°; C2-C4-C5-O6 71°; C4-C5-O6-H19 158°; C4-C5-C7-N8 -173°; C5-C7-N8-H22 -79°; hydrogen bond O6-H···N8 2.13 Å	7.6
4	C1-C2-C4-C5 63°; C2-C4-C5-O6 -75°; C4-C5-O6-H19 166°; C4-C5-C7-N8 180°; C5-C7-N8-H22 165°; hydrogen bond O6-H···N8 2.20 Å	8.9
5	C1-C2-C4-C5 61°; C2-C4-C5-O6 54°; C4-C5-O6-H19 54°; C4-C5-C7-N8 174°; C5-C7-N8-H22 55°	11.9

CC(C)C[C@@H](O)CS

conformer	shape	relative energy (kJ/mol)
1	C1-C2-C4-C5 58°; C2-C4-C5-O6 56°; C4-C5-O6-H19 171°; C4-C5-C7-S8 -177°; C5-C7-S8-H22 -67°	0.0
2	C1-C2-C4-C5 59°; C2-C4-C5-O6 57°; C4-C5-O6-H19 -177°; C4-C5-C7-S8 -176°; C5-C7-S8-H22 86°	3.0
3	C1-C2-C4-C5 -179°; C2-C4-C5-O6 179°; C4-C5-O6-H19 173°; C4-C5-C7-S8 -175°; C5-C7-S8-H22 -68°	4.0
4	C1-C2-C4-C5 64°; C2-C4-C5-O6 59°; C4-C5-O6-H19 73°; C4-C5-C7-S8 -69°; C5-C7-S8-H22 73°	4.3
5	C1-C2-C4-C5 171°; C2-C4-C5-O6 76°; C4-C5-O6-H19 169°; C4-C5-C7-S8 -175°; C5-C7-S8-H22 -67°	5.4

CC(C)C[C@@H](O)CS(C)(=O)=O

conformer	shape	relative energy (kJ/mol)
1	C1-C2-C4-C5 -179°; C2-C4-C5-O6 55°; C4-C5-O6-H22 174°; C4-C5-C7-S8 171°; C5-C7-S8-C9 -74°; hydrogen bond O6-H···O11 2.00 Å	0.0
2	C1-C2-C4-C5 -179°; C2-C4-C5-O6 58°; C4-C5-O6-H22 -62°; C4-C5-C7-S8 167°; C5-C7-S8-C9 75°	6.6
3	C1-C2-C4-C5 -68°; C2-C4-C5-O6 74°; C4-C5-O6-H22 173°; C4-C5-C7-S8 172°; C5-C7-S8-C9 -74°; hydrogen bond O6-H···O11 1.96 Å	7.0
4	C1-C2-C4-C5 -67°; C2-C4-C5-O6 75°; C4-C5-O6-H22 177°; C4-C5-C7-S8 167°; C5-C7-S8-C9 167°; hydrogen bond O6-H···O10 2.01 Å	7.4
5	C1-C2-C4-C5 -174°; C2-C4-C5-O6 -74°; C4-C5-O6-H22 178°; C4-C5-C7-S8 168°; C5-C7-S8-C9 -74°; hydrogen bond O6-H···O11 1.99 Å	8.3

CC(C)C[C@@H](O)Cc1ccccc1

conformer	shape	relative energy (kJ/mol)
1	C1-C2-C4-C5 57°; C2-C4-C5-O6 56°; C4-C5-O6-H24 177°; C4-C5-C7-C8 180°; C5-C7-C8-C9 97°	0.0
2	C1-C2-C4-C5 -180°; C2-C4-C5-O6 179°; C4-C5-O6-H24 179°; C4-C5-C7-C8 -177°; C5-C7-C8-C9 -84°	3.0
3	C1-C2-C4-C5 64°; C2-C4-C5-O6 58°; C4-C5-O6-H24 64°; C4-C5-C7-C8 -63°; C5-C7-C8-C9 94°	4.1
4	C1-C2-C4-C5 -69°; C2-C4-C5-O6 75°; C4-C5-O6-H24 175°; C4-C5-C7-C8 -179°; C5-C7-C8-C9 96°	5.7
5	C1-C2-C4-C5 -176°; C2-C4-C5-O6 57°; C4-C5-O6-H24 179°; C4-C5-C7-C8 66°; C5-C7-C8-C9 75°	6.0

C[C@@H](O)CC(=O)N=[N+]=[N-]

conformer	shape	relative energy (kJ/mol)
1	C1-C2-O3-H14 -176°; C1-C2-C4-C5 179°; C2-C4-C5-O6 11°; C4-C5-N7-N8 -178°; hydrogen bond O3-H···O6 2.12 Å	0.0
2	C1-C2-O3-H14 67°; C1-C2-C4-C5 -63°; C2-C4-C5-O6 -23°; C4-C5-N7-N8 178°; hydrogen bond O3-H···O6 2.11 Å	4.7
3	C1-C2-O3-H14 72°; C1-C2-C4-C5 -51°; C2-C4-C5-O6 122°; C4-C5-N7-N8 179°; hydrogen bond O3-H···N7 2.15 Å	11.0
4	C1-C2-O3-H14 49°; C1-C2-C4-C5 69°; C2-C4-C5-O6 9°; C4-C5-N7-N8 -179°	13.0
5	C1-C2-O3-H14 -170°; C1-C2-C4-C5 68°; C2-C4-C5-O6 46°; C4-C5-N7-N8 -178°	13.8